**Calculated electron affinities of radicals (isolated molecules, 298.15 K, from a machine-learned potential, ±0.4 kcal/mol)**

{"radical": "[NH]CNCS", "anion": "[NH-]CNCS", "electron_affinity_kcal_per_mol": 28.4}
{"radical": "NCNC[S]", "anion": "NCNC[S-]", "electron_affinity_kcal_per_mol": 51.8}